## Reaction enthalpies from bond strengths (computed, gas phase, 298.15 K, bond dissociation enthalpies in kJ/mol, from a machine-learned potential, ±2 kJ/mol)

CSCN=CCC(C)(C)C + O (water) → CC(C)(C)CC=NO + CSC (dimethyl sulfide); broken N-C in CSCN=CCC(C)(C)C 282, O-H in O (water) 496; formed N-O in CC(C)(C)CC=NO 258, C-H in CSC (dimethyl sulfide) 391; ΔH 778 - 649 = 129 kJ/mol